## Reaction thermochemistry, calculated (isolated molecules, 298.15 K, machine-learned potential, ±3 kJ/mol)

reaction: ΔH (kJ/mol); ΔG (kJ/mol)
Cc1n[nH]c(CO)c1[N+](=O)[O-] + O (water) -> Cc1cc(CO)[nH]n1 + O[N+](=O)[O-] (nitric acid): 133; 125
Fc1cc(CCl)[nH]n1 + Cl (hydrogen chloride) -> Cc1cc(F)n[nH]1 + ClCl (chlorine): 106; 102